Proton affinities (calculated, gas phase, 298.15 K, ±2 kJ/mol)

CC(C)C1CC(CO)OC1=O:

ion formed: atom, proton affinity (kJ/mol)
CC(C)C1CC(CO)OC1=[OH+]: O, 870.9
CC(C)C1CC(CO)[OH+]C1=O: O, 800.4
CC(C)C1CC(C[OH2+])OC1=O: O, 783.0

CC(C)C1CC(Cc2ccccc2)OC1=O:

CC(C)C1CC(Cc2ccccc2)OC1=[OH+]: O, 879.0
CC(C)C1CC(Cc2ccccc2)[OH+]C1=O: O, 809.0

CC(C)C1CC(Cl)OC1=O:

CC(C)C1CC(Cl)OC1=[OH+]: O, 825.1